# Tautomeric equilibria (computed, isolated molecules, 298.15 K, from a machine-learned potential, ±0.6 kcal/mol)

tautomer A: tautomer B, ΔH (A to B) (kcal/mol), ΔG (A to B) (kcal/mol)
N#Cc1ccc(C=C(O)C(=O)O)cc1: N#Cc1ccc(CC(=O)C(=O)O)cc1, 1.0, 0.6
NCC=C(O)C(=O)O: NCCC(=O)C(=O)O, -2.8, -3.3
N=C1C=CC(=CC(=O)C(O)O)C=C1: Nc1ccc(CC(=O)C(=O)O)cc1, -38.7, -38.5
Nc1ccc(C=C(O)C(=O)O)cc1: Nc1ccc(CC(=O)C(=O)O)cc1, 0.7, 0.3
N=C1C=CC(=CC(O)C(=O)O)C=C1: Nc1ccc(CC(=O)C(=O)O)cc1, -27.6, -27.6
NC1=CCC(=CC(=O)C(=O)O)C=C1: Nc1ccc(CC(=O)C(=O)O)cc1, -23.8, -24.0
O=C(O)C(O)=CB(O)O: O=C(O)C(=O)CB(O)O, -3.3, -3.2
O=C(O)C(O)=CC1CC1: O=C(O)C(=O)CC1CC1, -1.2, -1.3
O=C(O)C(O)=CC1CCC1: O=C(O)C(=O)CC1CCC1, -4.1, -4.3
O=C(O)C(O)=CCc1ccccc1: O=C(O)C(=O)CCc1ccccc1, -3.1, -3.1
O=C(O)C(O)=COC(F)(F)F: O=C(O)C(=O)COC(F)(F)F, -1.5, -1.6